**Geometry and vibrations, calculated (gas phase, Å, at the energy minimum)**

**CO[C@H]1C[C@H](S)CC[C@H]1C, C8H16OS**

Vibrational wavenumbers, cm⁻¹: 46, 89, 123, 186, 200, 217, 234, 240, 256, 312, 316, 346, 411, 429, 509, 569, 644, 739, 800, 840, 892, 900, 918, 959, 990, 995, 1026, 1047, 1105, 1112, 1137, 1144, 1165, 1186, 1209, 1239, 1248, 1269, 1282, 1318, 1335, 1339, 1368, 1376, 1384, 1397, 1411, 1415, 1475, 1486, 1491, 1498, 1501, 1508, 1512, 1518, 2691, 2975, 2999, 3008, 3013, 3031, 3034, 3037, 3057, 3060, 3082, 3092, 3097, 3104, 3125, 3137
Zero-point energy: 605.3 kJ/mol
Entropy at 298.15 K (vibrations below 60 cm^-1 counted as 60): 434.9 J/(mol K)
Rotational constants (GHz): 1.681, 0.779, 0.597

26
C8H16OS
O 1.509 -0.519 -0.341
H -0.550 2.658 0.548
C -1.155 0.827 1.516
H -0.491 -2.282 0.160
H -1.248 1.070 -1.216
H 1.707 1.811 -1.390
C -0.235 1.614 0.586
H -2.190 0.910 1.167
H 1.646 -2.591 -0.162
H 0.355 2.866 -1.816
H 0.784 1.600 0.979
H 0.674 1.411 -2.763
H 2.132 -1.918 -1.733
C 0.682 1.828 -1.755
S -1.792 -1.620 2.679
C -0.224 1.034 -0.826
H -1.784 -1.182 -0.279
C -0.770 -1.229 0.130
C 2.132 -1.744 -0.652
H 0.106 -0.853 -1.805
H 3.158 -1.679 -0.302
H -1.126 1.231 2.527
H 0.238 -0.742 1.954
C -0.768 -0.647 1.538
H -2.953 -1.410 2.046
C 0.163 -0.442 -0.789

**CO[C@H]1C[C@H](S)CC[C@@H]1C, C8H16OS**

Vibrational wavenumbers, cm⁻¹: 55, 91, 129, 186, 202, 211, 232, 240, 278, 311, 337, 368, 432, 440, 476, 559, 665, 750, 793, 838, 880, 895, 918, 966, 983, 1003, 1021, 1040, 1077, 1106, 1132, 1160, 1176, 1185, 1192, 1225, 1243, 1264, 1291, 1323, 1336, 1350, 1371, 1376, 1388, 1395, 1409, 1417, 1476, 1484, 1488, 1500, 1505, 1512, 1515, 1522, 2690, 2972, 2999, 3025, 3037, 3038, 3041, 3050, 3055, 3059, 3085, 3094, 3098, 3109, 3118, 3134
Zero-point energy: 606.0 kJ/mol
Entropy at 298.15 K (vibrations below 60 cm^-1 counted as 60): 433.0 J/(mol K)
Rotational constants (GHz): 1.369, 0.884, 0.653

26
C8H16OS
H -3.377 1.020 -1.540
C -0.223 -1.027 1.448
H 0.045 -1.876 2.081
H -1.260 -0.771 1.672
H 0.525 0.466 2.825
H -0.675 1.678 1.054
H 1.721 -0.089 1.672
H 2.529 2.279 0.971
C 0.351 1.350 0.872
C -2.299 0.992 -1.674
C -0.126 -1.435 -0.024
C -0.417 -0.236 -0.921
H -0.912 -2.165 -0.228
H 1.266 -2.345 -1.418
C 0.664 0.171 1.785
H 0.254 1.803 -1.236
H 1.350 -2.991 0.220
H -1.902 2.001 -1.533
H -0.268 -0.523 -1.971
H 2.057 -1.424 -0.143
O -1.790 0.080 -0.729
C 1.215 -2.079 -0.362
S 1.341 2.820 1.270
H 1.522 0.680 -0.802
H -2.074 0.667 -2.695
C 0.484 0.953 -0.593

**CO[C@H]1C[C@@H](S)CC[C@H]1C, C8H16OS**

Vibrational wavenumbers, cm⁻¹: 86, 89, 145, 192, 215, 225, 243, 280, 300, 322, 366, 376, 410, 467, 509, 603, 622, 702, 790, 831, 871, 904, 935, 949, 978, 989, 1023, 1068, 1103, 1107, 1130, 1146, 1151, 1185, 1187, 1235, 1250, 1266, 1301, 1317, 1344, 1352, 1374, 1379, 1389, 1400, 1412, 1415, 1471, 1483, 1488, 1498, 1500, 1503, 1512, 1521, 2712, 2966, 3001, 3006, 3008, 3024, 3035, 3040, 3059, 3067, 3082, 3092, 3095, 3105, 3128, 3133
Zero-point energy: 606.9 kJ/mol
Entropy at 298.15 K (vibrations below 60 cm^-1 counted as 60): 423.4 J/(mol K)
Rotational constants (GHz): 1.438, 1.038, 0.755

26
C8H16OS
H 1.670 -1.662 -2.399
C 0.008 1.919 -1.053
C -1.484 0.438 0.333
H -0.688 1.915 -1.899
C 0.978 0.756 -1.214
H -1.129 -1.661 0.065
C -0.532 -0.740 0.116
C -0.138 -1.349 2.373
O 0.421 -0.892 1.160
H -2.242 0.373 -0.454
C -0.816 1.809 0.230
H 0.691 -1.589 3.033
H -0.738 -2.249 2.209
H 0.644 -2.702 -1.407
C 1.185 -1.754 -1.427
H 1.519 0.855 -2.156
C 0.245 -0.583 -1.188
H 1.955 -1.790 -0.659
H -0.757 -0.586 2.850
H 0.535 2.872 -1.068
H 1.725 0.774 -0.417
S 0.124 2.282 1.722
H 0.934 1.219 1.741
H -0.506 -0.568 -1.986
H -1.598 2.570 0.211
H -2.008 0.344 1.284

**CO[C@H]1C[C@@H](S)CC[C@@H]1C, C8H16OS**

Vibrational wavenumbers, cm⁻¹: 58, 87, 119, 161, 194, 218, 225, 247, 258, 299, 321, 368, 436, 445, 476, 501, 551, 742, 800, 850, 902, 917, 930, 946, 994, 1023, 1039, 1065, 1096, 1124, 1147, 1158, 1183, 1190, 1198, 1224, 1260, 1271, 1291, 1310, 1327, 1343, 1355, 1375, 1379, 1394, 1409, 1417, 1481, 1485, 1491, 1499, 1502, 1503, 1513, 1518, 2692, 2942, 3000, 3008, 3018, 3022, 3028, 3029, 3039, 3060, 3074, 3093, 3098, 3100, 3136, 3138
Zero-point energy: 604.7 kJ/mol
Entropy at 298.15 K (vibrations below 60 cm^-1 counted as 60): 438.2 J/(mol K)
Rotational constants (GHz): 1.625, 0.736, 0.532

26
C8H16OS
H -2.068 -0.612 -2.574
H -2.301 1.090 1.960
H -1.305 -1.935 -1.692
C -0.199 0.634 1.868
H -2.060 -0.878 0.466
H -1.385 2.081 0.834
H -0.588 1.022 -1.405
C 0.915 0.549 0.833
C -0.755 0.026 -0.980
C 2.675 -1.195 -0.956
H 1.841 0.233 1.312
C 0.547 -0.391 -0.312
H 3.189 -0.821 -0.068
C -1.862 0.124 0.068
S 0.256 1.686 3.278
C -1.505 1.062 1.216
C -1.142 -0.933 -2.095
H 1.090 1.543 0.409
O 1.561 -0.403 -1.303
H 0.422 -1.413 0.082
H 2.376 -2.232 -0.779
H 0.420 2.809 2.568
H 3.362 -1.161 -1.796
H -0.337 -0.350 2.328
H -0.362 -0.991 -2.850
H -2.785 0.455 -0.411

**CO[C@H]1CC[C@@H](C(C)C)[C@@H](O)C1, C10H20O2**

Vibrational wavenumbers, cm⁻¹: 55, 66, 98, 152, 177, 208, 228, 247, 261, 273, 300, 311, 329, 377, 401, 435, 473, 509, 546, 562, 656, 705, 799, 827, 864, 877, 925, 930, 948, 964, 975, 996, 1049, 1056, 1064, 1086, 1114, 1130, 1150, 1164, 1185, 1210, 1214, 1220, 1239, 1274, 1280, 1321, 1339, 1355, 1364, 1375, 1381, 1387, 1395, 1399, 1404, 1418, 1424, 1464, 1473, 1479, 1491, 1493, 1498, 1506, 1508, 1511, 1522, 1524, 2975, 2990, 3007, 3011, 3024, 3033, 3033, 3037, 3043, 3051, 3071, 3082, 3088, 3095, 3099, 3099, 3105, 3140, 3145, 3752
Zero-point energy: 770.5 kJ/mol
Entropy at 298.15 K (vibrations below 60 cm^-1 counted as 60): 463.6 J/(mol K)
Rotational constants (GHz): 1.603, 0.591, 0.571

32
C10H20O2
H 2.333 1.256 0.687
C -0.952 0.180 0.407
O 2.228 -1.304 -0.237
H 2.554 -0.983 1.763
C 1.767 -0.804 1.021
C -2.209 0.524 -0.413
O -0.416 -1.868 -0.852
H 0.525 -1.765 -1.036
H -1.495 -0.258 -2.310
C 3.487 -0.802 -0.629
H 0.237 -1.358 2.398
H -2.920 -0.293 -0.251
H 3.435 0.245 -0.933
C 1.445 0.686 0.963
H 4.210 -0.899 0.186
H -1.531 -1.838 0.819
H -1.334 1.497 -2.143
C 0.527 -1.611 1.376
C -1.967 0.637 -1.916
H 0.589 0.690 -1.010
H -3.127 1.717 1.158
C -0.646 -1.323 0.440
C 0.293 0.967 0.004
H 3.819 -1.399 -1.473
H 0.079 2.037 -0.011
H -3.751 2.047 -0.460
H 0.764 -2.675 1.346
H -2.916 0.788 -2.432
H -1.179 0.445 1.449
H -2.168 2.653 0.009
H 1.173 1.004 1.973
C -2.851 1.807 0.107

**CO[C@H]1CC[C@H](C(N)=O)[C@H](SC)C1, C9H17NO2S**

Vibrational wavenumbers, cm⁻¹: 41, 59, 75, 83, 112, 143, 170, 188, 215, 228, 238, 264, 303, 330, 352, 414, 438, 471, 487, 531, 543, 590, 622, 706, 729, 740, 812, 868, 909, 938, 972, 987, 994, 1000, 1048, 1052, 1087, 1094, 1117, 1140, 1162, 1184, 1207, 1213, 1234, 1257, 1277, 1307, 1317, 1326, 1340, 1357, 1360, 1382, 1399, 1404, 1418, 1475, 1480, 1484, 1499, 1500, 1504, 1510, 1520, 1629, 1751, 2963, 3000, 3009, 3018, 3030, 3034, 3047, 3060, 3075, 3091, 3098, 3107, 3138, 3138, 3154, 3600, 3736
Zero-point energy: 681.2 kJ/mol
Entropy at 298.15 K (vibrations below 60 cm^-1 counted as 60): 503.1 J/(mol K)
Rotational constants (GHz): 1.148, 0.458, 0.376

30
C9H17NO2S
C 0.538 1.229 0.775
S 1.135 -1.640 -0.665
H 0.435 -3.922 -0.335
H 2.185 -3.748 -0.546
H 1.441 1.060 0.180
H -1.446 2.032 0.468
C 1.074 -0.759 2.345
C -0.554 1.807 -0.124
C -1.390 -0.499 -0.594
C 1.305 -3.332 -0.059
C -0.317 -1.097 0.310
H -1.651 -1.202 -1.384
H -0.080 0.632 -1.862
H 2.891 -0.564 3.199
C -0.948 0.814 -1.211
O 0.827 -1.848 2.833
H -2.527 2.489 -3.531
C 0.090 -0.091 1.395
O -2.027 1.277 -2.001
H -2.290 -0.306 -0.002
H -0.814 2.022 -3.505
H 1.439 -3.339 1.019
N 2.201 -0.070 2.662
H -0.695 -1.995 0.795
H 0.784 1.952 1.555
H 2.504 0.701 2.098
H -0.209 2.742 -0.565
C -1.670 2.312 -2.888
H -1.428 3.240 -2.364
H -0.803 0.101 2.002